Tautomeric equilibria, calculated (gas phase, 298.15 K, ±0.4 kcal/mol)

tautomer A: tautomer B; ΔH (A to B) (kcal/mol); ΔG (A to B) (kcal/mol)
C=C(O)CN=CCC#N: CC(=O)CN=CCC#N; -10.2; -11.0
CC(O)=CN=CCC#N: CC(=O)CN=CCC#N; -0.5; -1.3
CC(O)=CN=CCC=O: CC(=O)CN=CCC=O; -0.9; -1.7
CC(=O)CNC=CC=O: CC(=O)CN=CCC=O; 8.1; 7.9
C=C(O)CN=CCC=O: CC(=O)CN=CCC=O; -10.0; -10.8
CC(O)=CN=CC=CO: CC(=O)CN=CCC=O; -0.7; -2.4